# Binding of pairs of molecules, computed (isolated molecules, best geometry found, against the relaxed molecules far apart, from a machine-learned potential, ±0.004 eV)

{"pair": "C/C(N)=N/O with aniline (Nc1ccccc1)", "interaction_energy_ev": -0.391}
{"pair": "O=C(O)OCS with phenol (Oc1ccccc1)", "interaction_energy_ev": -0.315}
{"pair": "COC(C)(C)O with water (O)", "interaction_energy_ev": -0.359}
{"pair": "NNCC(=O)O with acetonitrile (CC#N)", "interaction_energy_ev": -0.155}
{"pair": "CC(=O)/N=C/S with phenol (Oc1ccccc1)", "interaction_energy_ev": -0.435}
{"pair": "C#CCC#CC with hydrogen fluoride (F)", "interaction_energy_ev": -0.261}

25
C/C(N)=N/O and Nc1ccccc1, interaction energy -0.391 eV
C -1.5836 3.0346 -1.8549
C -0.6609 2.9205 -0.6898
N 0.1835 3.9679 -0.4302
N -0.7362 1.8700 0.0459
O 0.2186 1.9467 1.0871
H -1.0191 3.0977 -2.7858
H -2.1956 3.9316 -1.7678
H -2.2288 2.1627 -1.8920
H 0.9245 3.7639 0.2187
H 0.4298 4.5513 -1.2082
H 0.0888 1.0936 1.5321
N -0.8231 -0.6636 1.5566
C -0.0388 -1.6629 0.9526
C 0.3193 -2.8116 1.6568
C 1.1421 -3.7647 1.0690
C 1.6188 -3.5852 -0.2246
C 1.2636 -2.4362 -0.9243
C 0.4435 -1.4776 -0.3442
H -1.3753 -0.1359 0.8918
H -1.3956 -1.0083 2.3107
H -0.0464 -2.9567 2.6654
H 1.4097 -4.6512 1.6269
H 2.2580 -4.3274 -0.6797
H 1.6286 -2.2816 -1.9301
H 0.1748 -0.5776 -0.8819

23
O=C(O)OCS and Oc1ccccc1, interaction energy -0.315 eV
O -1.1703 -1.1645 1.2182
C -2.2091 -0.5848 1.0274
O -2.3468 0.6588 0.6006
O -3.4272 -1.1049 1.2270
C -3.4207 -2.4809 1.5960
S -3.1561 -3.5948 0.2081
H -1.4559 1.0344 0.4700
H -2.6218 -2.6733 2.3053
H -4.3887 -2.6616 2.0460
H -4.4036 -3.5196 -0.2670
O 0.0353 2.0056 0.1702
C 1.2299 1.5673 -0.3614
C 2.0822 2.4342 -1.0305
C 3.2751 1.9458 -1.5538
C 3.6077 0.6050 -1.4069
C 2.7403 -0.2472 -0.7296
C 1.5458 0.2252 -0.2006
H -0.0586 2.9463 0.0042
H 1.8189 3.4785 -1.1450
H 3.9391 2.6181 -2.0779
H 4.5327 0.2271 -1.8169
H 2.9917 -1.2912 -0.6097
H 0.8601 -0.4236 0.3264

19
COC(C)(C)O and O, interaction energy -0.359 eV
C -0.3098 1.6768 -0.9781
O -0.3984 0.2703 -0.7886
C -0.1423 -0.1747 0.5487
C -0.3980 -1.6685 0.5119
C -1.0301 0.5257 1.5565
O 1.1802 0.1165 0.9120
H 0.5950 2.0759 -0.5207
H -0.2755 1.8418 -2.0512
H -1.1843 2.1834 -0.5697
H -1.4311 -1.8697 0.2363
H -0.1964 -2.0931 1.4923
H 0.2592 -2.1402 -0.2165
H -2.0749 0.4266 1.2690
H -0.8841 0.0711 2.5335
H -0.7709 1.5785 1.6338
H 1.7628 -0.3238 0.2788
O 2.0435 -0.6825 -1.7281
H 2.1514 -1.3677 -2.3874
H 1.1038 -0.4464 -1.7325